Bond strengths of C=Cc1cc(Cl)on1 (calculated, isolated molecules, 298.15 K, ±1.9 kJ/mol)

bond: radicals formed, bond dissociation enthalpy (kJ/mol)
- C-C: [CH]=C + Clc1c[c]no1, 509
- C-Cl: C=Cc1c[c]on1 + [Cl], 416
- C-H: [CH]=Cc1cc(Cl)on1 + [H], 467
- C-H: C=[C]c1cc(Cl)on1 + [H], 454
- C-H: C=Cc1[c]c(Cl)on1 + [H], 511